Distorted molecules, calculated positions (Å) and forces (eV/Å, ±0.009). Atoms in the order of the SMILES, hydrogens last

# CC(=O)CC(=O)NCCO

Energy above the relaxed shape: 1.130 eV

atom x y z Fx Fy Fz
C1 1.876 1.862 -2.575 -1.294 1.180 2.990
C2 1.414 0.951 -1.473 3.500 -3.103 4.041
O3 2.194 0.509 -0.498 -2.507 2.518 -4.184
C4 0.051 0.397 -1.534 -0.237 -2.160 -1.181
C5 -0.624 -0.282 -0.315 -3.101 -0.046 -1.739
O6 -1.907 -0.397 -0.354 3.416 0.402 0.229
N7 0.159 -0.824 0.597 -0.089 -0.303 0.244
C8 -0.374 -1.602 1.695 -0.483 2.619 2.270
C9 -1.281 -0.706 2.673 -0.663 -2.116 -0.425
O10 -2.650 -0.620 2.252 0.980 0.050 0.501
H11 2.914 2.035 -2.418 0.764 0.091 -0.482
H12 1.309 2.814 -2.344 0.654 -0.734 -0.588
H13 1.542 1.479 -3.493 -0.057 -0.355 -1.384
H14 -0.554 1.133 -1.966 -1.481 1.281 -0.077
H15 -0.002 -0.358 -2.442 0.424 0.941 1.842
H16 1.137 -0.580 0.527 0.151 -0.010 -0.012
H17 -1.014 -2.378 1.387 -0.400 -1.152 -0.640
H18 0.434 -1.919 2.359 0.092 -0.288 -0.616
H19 -1.324 -1.251 3.640 0.153 0.426 -0.481
H20 -0.813 0.247 2.824 0.193 0.678 -0.022
H21 -2.624 -0.506 1.294 -0.017 0.082 -0.284

# C#CCC(=O)Cc1ccc(N)cc1

Energy above the relaxed shape: 1.759 eV

atom x y z Fx Fy Fz
C1 -0.419 -1.099 3.808 0.514 -5.222 -10.651
C2 -0.342 -1.674 2.649 -0.413 2.554 5.712
C3 -0.282 -2.371 1.329 -0.213 3.107 0.883
C4 -1.456 -1.931 0.430 1.173 1.679 2.468
O5 -2.055 -2.796 -0.095 -1.721 -1.361 -1.807
C6 -1.806 -0.404 0.360 -2.212 -2.863 -0.798
C7 -0.806 0.274 -0.360 4.746 3.310 1.260
C8 0.157 1.133 0.312 -4.799 -2.005 4.711
C9 1.154 1.746 -0.244 3.846 2.028 -1.385
C10 1.464 1.547 -1.600 0.183 0.675 -1.193
N11 2.529 2.186 -2.266 -0.891 -1.710 0.554
C12 0.610 0.712 -2.297 -0.662 -0.416 0.016
C13 -0.478 0.099 -1.649 -1.325 -1.607 -2.293
H14 -0.432 -0.678 4.682 -0.097 2.109 4.317
H15 0.632 -2.014 0.870 0.362 -0.333 -0.272
H16 -0.331 -3.407 1.462 0.123 -1.493 -0.017
H17 -2.703 -0.376 -0.256 -0.417 -0.131 0.230
H18 -2.015 0.032 1.298 -0.061 0.172 1.140
H19 0.022 1.330 1.472 0.052 -0.550 -2.437
H20 1.773 2.373 0.397 0.050 -0.020 -0.407
H21 2.459 2.301 -3.242 -0.299 -0.139 -0.889
H22 2.997 2.931 -1.857 0.561 1.216 1.112
H23 0.697 0.524 -3.354 0.360 0.076 -0.147
H24 -1.187 -0.614 -2.168 1.138 0.925 -0.104

# C=CC/C=C(/C)C(C)C

Energy above the relaxed shape: 4.723 eV

atom x y z Fx Fy Fz
C1 0.250 1.700 2.363 5.769 4.504 3.052
C2 -0.916 1.259 2.436 -5.417 -4.378 -3.945
C3 -1.813 0.539 1.266 7.846 4.103 -2.035
C4 -1.125 0.978 -0.113 1.454 -1.689 -1.821
C5 -0.188 0.164 -0.935 -4.829 5.581 6.444
C6 0.426 0.711 -2.091 -6.853 -0.748 -4.113
C7 0.327 -0.965 -0.226 3.621 -0.614 -0.996
C8 -0.190 -2.052 -0.942 -3.559 -8.090 -4.843
C9 1.831 -1.076 -0.403 0.855 -1.965 2.839
H10 0.631 2.155 3.389 -0.468 -1.052 -2.035
H11 0.880 2.061 1.561 -0.325 -0.832 -0.493
H12 -1.470 1.095 3.271 -0.872 0.080 2.933
H13 -1.707 -0.456 1.244 -0.655 -3.608 0.855
H14 -2.643 1.059 1.293 -4.759 1.377 0.225
H15 -1.410 2.010 -0.425 0.260 -0.961 -0.159
H16 -0.149 1.586 -2.426 0.423 0.209 0.482
H17 1.361 0.905 -2.022 6.230 1.139 0.318
H18 0.177 0.057 -2.981 0.946 0.188 0.733
H19 0.168 -1.092 0.814 -0.636 0.526 0.920
H20 0.040 -3.189 -0.695 0.394 2.283 0.208
H21 -0.111 -2.169 -2.168 0.589 1.124 2.887
H22 -1.287 -2.145 -0.919 -0.038 0.505 0.410
H23 2.195 -2.006 0.115 -0.670 0.411 -0.346
H24 2.370 -0.371 0.154 0.665 1.667 0.543
H25 2.279 -1.191 -1.335 0.028 0.241 -2.061

# C=C[C@H](S)OC/C=C\OC(F)(F)F

Energy above the relaxed shape: 4.574 eV

atom x y z Fx Fy Fz
C1 1.308 -3.280 1.302 0.621 -2.551 1.171
C2 1.438 -1.959 1.326 -1.553 -1.096 -0.700
C3 0.773 -1.019 0.408 5.973 -2.528 -3.662
S4 0.584 -2.011 -1.248 -5.170 1.996 0.554
O5 1.776 -0.049 0.122 -1.594 0.819 -0.322
C6 1.210 1.120 -0.560 -1.388 -0.725 -0.437
C7 0.249 1.765 0.406 4.058 1.497 0.512
C8 -0.986 2.051 -0.032 3.235 3.624 10.997
O9 -1.479 1.577 -1.040 -5.783 -2.267 -5.668
C10 -2.979 1.612 -1.056 5.752 -0.020 -4.691
F11 -3.427 0.907 -0.156 -2.092 -0.681 4.437
F12 -3.296 2.841 -1.240 -1.354 1.390 1.555
F13 -3.222 0.991 -2.156 -0.769 -0.931 -2.283
H14 0.686 -3.851 0.460 1.648 1.200 2.305
H15 1.908 -3.811 2.225 -1.803 0.814 -2.708
H16 1.970 -1.508 2.081 1.236 0.947 1.648
H17 -0.144 -0.729 0.690 -3.261 1.525 0.690
H18 1.687 -2.467 -1.564 3.577 -0.888 0.005
H19 2.081 1.790 -0.687 -0.573 -0.551 -0.600
H20 0.525 0.871 -1.546 2.547 0.206 2.046
H21 0.966 2.256 1.316 -3.142 -1.150 -2.148
H22 -1.519 2.553 0.908 -0.165 -0.632 -2.703

# C[S@](=O)CC[C@@H]([SiH3])Br

Energy above the relaxed shape: 7.568 eV

atom x y z Fx Fy Fz
C1 0.618 -3.092 1.034 7.446 2.013 -3.514
S2 -0.334 -1.695 0.788 8.924 2.567 21.762
O3 -1.021 -1.803 -0.264 -11.715 -1.863 -19.977
C4 0.857 -0.340 0.735 -3.884 -0.025 1.809
C5 -0.050 0.920 0.551 15.248 -2.151 -10.398
C6 -0.451 1.064 -0.946 0.329 -0.094 2.574
Si7 -1.299 2.629 -1.211 -3.569 2.151 -1.073
Br8 1.113 1.235 -1.888 2.937 0.738 -2.147
H9 0.315 -4.064 0.931 -1.625 -2.021 -0.167
H10 1.559 -3.043 1.633 -1.351 0.331 0.580
H11 1.497 -2.936 -0.087 -2.369 -0.864 2.212
H12 1.447 -0.412 1.604 0.523 0.244 1.163
H13 1.402 -0.520 -0.084 2.412 -0.204 -3.123
H14 0.724 1.874 0.764 -1.540 -2.212 -0.810
H15 -0.662 1.192 1.074 -12.443 3.512 10.672
H16 -0.767 0.167 -1.387 -1.582 -1.015 -0.054
H17 -1.517 2.808 -2.836 0.121 -0.160 2.264
H18 -2.750 2.709 -0.303 1.976 -0.321 -1.493
H19 -0.593 3.830 -0.652 0.163 -0.625 -0.278

# C=C(C)CC(=O)/C=C(/O)[S@](C)=O

Energy above the relaxed shape: 1.737 eV

atom x y z Fx Fy Fz
C1 1.921 -1.418 -2.381 -0.483 2.828 -1.745
C2 0.702 -1.468 -1.755 7.100 -4.325 -1.236
C3 0.481 -2.662 -0.946 -2.476 -2.798 0.342
C4 -0.259 -0.536 -1.912 -3.533 5.710 1.425
C5 -0.556 0.146 -0.517 -3.298 -0.777 1.572
O6 -1.735 0.018 0.012 3.766 0.474 -1.701
C7 0.529 0.833 0.206 -0.906 -1.789 -3.428
C8 0.409 1.157 1.461 -1.923 0.259 0.419
O9 1.297 1.790 2.115 0.997 0.605 2.399
S10 -1.094 0.920 2.523 -0.255 -2.953 -2.515
C11 -2.045 2.202 1.892 -0.929 3.021 0.122
O12 -0.508 1.374 3.759 1.273 1.268 3.010
H13 2.686 -2.204 -2.348 -0.467 0.456 0.215
H14 2.149 -0.455 -3.110 -0.475 -2.617 1.903
H15 1.226 -3.464 -0.915 0.542 0.803 -0.243
H16 0.239 -2.432 0.092 -0.240 0.029 0.011
H17 -0.406 -3.276 -1.385 0.914 1.243 0.868
H18 0.071 0.318 -2.520 -0.136 -0.385 -0.289
H19 -1.214 -0.902 -2.222 -0.587 -0.264 -0.361
H20 1.461 0.940 -0.310 0.373 0.212 -0.084
H21 0.890 1.776 3.051 0.576 0.473 -0.127
H22 -2.319 2.040 0.849 0.027 -0.081 0.294
H23 -2.947 2.308 2.543 0.583 -0.347 -0.570
H24 -1.483 3.175 2.025 -0.445 -1.046 -0.280